Calculated positions (Å) and forces (eV/Å, ±0.009), one bond to hydrogen stretched or pressed. Atoms in the order of the SMILES, hydrogens last

molecule,bond,relaxed length (Å),length (Å),"force on H, away from its neighbour (eV/Å)",energy above the relaxed shape (eV)
C=CO[C@@H](C=O)/C=C\C(F)F,C1–H13,1.077,1.292,-4.285,0.562
CC#CC/C(=N/O)C(F)F,C4–H15,1.088,1.197,-2.634,0.158
CO/C=C\C=C\S(C)(=O)=O,C6–H17,1.082,1.407,-4.752,1.043
C=C(C)[C@@](O)(CS)OC,C9–H19,1.092,0.961,6.312,0.364

**C=CO[C@@H](C=O)/C=C\C(F)F**

atom x y z Fx Fy Fz
C1 2.532 -0.248 0.844 3.352 -0.269 1.944
C2 2.402 -0.956 -0.277 0.283 -0.096 0.066
O3 1.328 -0.998 -1.112 -0.029 0.023 0.013
C4 0.238 -0.160 -0.773 -0.011 0.018 -0.011
C5 -0.596 -0.061 -2.044 -0.007 0.001 -0.003
O6 -1.765 0.219 -2.052 0.013 0.003 -0.003
C7 -0.543 -0.710 0.384 -0.012 -0.036 0.024
C8 -1.553 -0.126 1.025 0.001 0.015 -0.017
C9 -2.097 1.243 0.772 0.013 0.012 0.023
F10 -2.524 1.773 1.953 -0.002 -0.012 -0.017
F11 -1.136 2.081 0.293 0.005 0.001 0.001
H12 1.758 0.386 1.246 0.131 0.026 0.128
H13 3.647 -0.336 1.491 -3.692 0.286 -2.157
H14 3.184 -1.602 -0.648 -0.028 0.016 0.005
H15 0.602 0.851 -0.567 -0.003 0.010 -0.002
H16 -0.024 -0.242 -2.969 -0.004 -0.003 0.004
H17 -0.264 -1.718 0.667 0.000 0.017 -0.005
H18 -2.075 -0.668 1.801 -0.001 -0.008 0.010
H19 -2.928 1.261 0.072 -0.010 -0.003 -0.004

**CC#CC/C(=N/O)C(F)F**

atom x y z Fx Fy Fz
C1 2.275 -2.642 -0.125 -0.006 0.017 -0.011
C2 1.112 -1.797 -0.380 0.082 -0.059 0.021
C3 0.147 -1.107 -0.584 -0.126 0.104 -0.105
C4 -1.013 -0.250 -0.836 -0.204 0.359 -2.290
C5 -0.887 1.092 -0.169 0.015 -0.010 -0.133
N6 -0.609 2.094 -0.908 -0.007 0.026 0.008
O7 -0.533 3.278 -0.167 0.014 0.003 0.002
C8 -1.109 1.227 1.317 -0.058 -0.029 0.001
F9 -0.985 0.017 1.911 0.006 0.001 0.001
F10 -2.381 1.652 1.541 0.021 -0.003 -0.012
H11 2.037 -3.688 -0.308 -0.001 -0.007 -0.001
H12 3.106 -2.364 -0.772 -0.011 0.000 0.011
H13 2.600 -2.544 0.909 0.004 0.001 0.001
H14 -1.919 -0.741 -0.478 -0.009 0.005 -0.092
H15 -1.135 -0.056 -2.011 0.263 -0.417 2.587
H16 -0.292 3.923 -0.835 -0.006 -0.006 0.004
H17 -0.425 1.925 1.789 0.020 0.016 0.005

**CO/C=C\C=C\S(C)(=O)=O**

atom x y z Fx Fy Fz
C1 -3.594 -1.506 -1.075 -0.003 -0.018 0.020
O2 -2.310 -0.994 -0.742 -0.012 -0.029 -0.002
C3 -2.214 0.347 -0.794 0.023 0.023 0.003
C4 -1.058 0.991 -0.562 -0.052 -0.065 -0.005
C5 0.174 0.306 -0.251 -0.043 0.474 -0.034
C6 1.334 0.934 -0.012 0.452 4.090 -0.099
S7 2.792 0.015 0.277 0.223 0.297 0.000
C8 3.148 0.323 1.980 0.021 0.034 -0.014
O9 3.845 0.608 -0.495 -0.026 -0.073 0.028
O10 2.491 -1.381 0.142 -0.064 0.023 -0.021
H11 -3.536 -2.582 -0.958 -0.001 0.019 -0.007
H12 -3.849 -1.263 -2.107 0.005 0.001 0.004
H13 -4.354 -1.105 -0.403 0.006 -0.004 -0.010
H14 -3.125 0.885 -1.030 -0.001 0.006 -0.003
H15 -1.068 2.069 -0.617 0.029 0.022 0.003
H16 0.162 -0.776 -0.220 0.062 -0.042 0.016
H17 1.501 2.331 -0.050 -0.577 -4.715 0.123
H18 2.343 -0.074 2.590 -0.016 -0.008 0.012
H19 3.272 1.393 2.130 -0.013 -0.028 -0.013
H20 4.082 -0.195 2.187 -0.009 -0.005 -0.001

**C=C(C)[C@@](O)(CS)OC**

atom x y z Fx Fy Fz
C1 -1.023 2.027 0.151 0.007 -0.016 0.011
C2 -0.504 0.929 -0.399 -0.014 -0.007 0.011
C3 -0.176 0.838 -1.861 -0.005 0.030 -0.014
C4 -0.215 -0.310 0.428 0.039 0.006 0.024
O5 -0.400 -0.008 1.777 -0.010 -0.017 -0.006
C6 -1.127 -1.463 -0.001 0.004 -0.007 0.000
S7 -0.969 -2.914 1.069 0.007 -0.007 -0.007
O8 1.097 -0.782 0.182 -0.129 -0.173 -0.013
C9 2.117 0.126 0.567 0.436 -5.002 3.221
H10 -1.229 2.897 -0.456 0.001 0.017 -0.006
H11 -1.248 2.071 1.205 0.000 0.000 -0.005
H12 -0.359 1.794 -2.347 0.006 -0.008 0.003
H13 0.866 0.559 -2.011 0.005 -0.003 -0.009
H14 -0.782 0.084 -2.363 0.000 -0.006 0.006
H15 -0.447 -0.857 2.237 0.006 0.018 -0.011
H16 -0.923 -1.744 -1.030 0.006 0.003 -0.001
H17 -2.163 -1.142 0.084 -0.011 0.005 -0.002
H18 0.316 -3.153 0.784 -0.008 0.007 0.004
H19 2.067 0.943 0.064 -0.372 5.337 -3.350
H20 3.060 -0.370 0.359 -0.001 -0.072 0.077
H21 2.050 0.364 1.628 0.035 -0.104 0.064